Isomers, computed (gas phase, 298.15 K)

**C13H23N3OS (±0.3 kcal/mol)**

| isomer | enthalpy above the lowest of these (kcal/mol) |
| --- | --- |
| CCO[C@H]1C[C@@H](N)C[C@@H](CCCc2ncns2)C1 | 0.0 |
| CCO[C@H]1C[C@H](N)C[C@@H](CCCc2ncns2)C1 | 0.4 |
| CCO[C@H]1C[C@H](N)C[C@H](CCCc2ncns2)C1 | 1.2 |
| CCO[C@H]1C[C@@H](N)C[C@H](CCCc2ncns2)C1 | 2.2 |

**C8H10BNO4 (±0.2 kcal/mol)**

| isomer | enthalpy above the lowest of these (kcal/mol) |
| --- | --- |
| O/N=C(\COc1ccccc1)B(O)O | 0.0 |
| O/N=C(/COc1ccccc1)B(O)O | 1.9 |

**C10H12O (±0.2 kcal/mol)**

| isomer | enthalpy above the lowest of these (kcal/mol) |
| --- | --- |
| C=C/C=C(\CC)C(=O)C#CC | 0.0 |
| C=C/C=C(/CC)C(=O)C#CC | 3.8 |

**C9H11N3O3 (±0.2 kcal/mol)**

| isomer | enthalpy above the lowest of these (kcal/mol) |
| --- | --- |
| NCC/C(=N\O)c1ccc([N+](=O)[O-])cc1 | 0.0 |
| NCC/C(=N/O)c1ccc([N+](=O)[O-])cc1 | 2.3 |

**C4H7Br (±0.15 kcal/mol)**

| isomer | enthalpy above the lowest of these (kcal/mol) |
| --- | --- |
| C/C=C/CBr | 0.0 |
| C/C=C\CBr | 1.3 |

**C14H18FN3O2 (±0.3 kcal/mol)**

| isomer | enthalpy above the lowest of these (kcal/mol) |
| --- | --- |
| O/N=C/[C@]12CCC[C@H]1C[C@@H](/N=C/c1ocnc1F)CC2 | 0.0 |
| O/N=C/[C@]12CCC[C@@H]1C[C@H](/N=C/c1ocnc1F)CC2 | 2.3 |
| O/N=C/[C@]12CCC[C@H]1C[C@H](/N=C\c1ocnc1F)CC2 | 3.6 |
| O/N=C/[C@]12CCC[C@@H]1C[C@H](/N=C\c1ocnc1F)CC2 | 5.7 |

**C3H4N2 (±0.15 kcal/mol)**

| isomer | enthalpy above the lowest of these (kcal/mol) |
| --- | --- |
| N#C/C=C\N | 0.0 |
| N#C/C=C/N | 2.1 |

**C19H29N3S (±1 kcal/mol)**

| isomer | enthalpy above the lowest of these (kcal/mol) |
| --- | --- |
| Nc1ccc([C@H](N)[C@H]2CC[C@@H]3NCCC[C@]34SCCC[C@H]24)cc1 | 0.0 |
| c1cnc2c(c1)[C@H](CC[C@H]1CCNC[C@H]3SCN[C@@H]3C1)CCC2 | 13.6 |